Reaction thermochemistry (calculated, gas phase, 298.15 K, from a machine-learned potential, ±2 kJ/mol)

| reaction | type | heat of reaction (kJ/mol) | Gibbs energy of reaction (kJ/mol) |
| --- | --- | --- | --- |
| CCC(=O)C1CC1 + hydrogen ([H][H]) ⇌ CCC(O)C1CC1 | hydrogenation of the C=O bond | -47.0 | -9.5 |